Deprotonation enthalpies, computed (isolated molecules, 298.15 K, machine-learned potential, ±0.02 eV):

**O=C(O)C1COCO1**

| ion formed | atom | deprotonation enthalpy (eV) |
| --- | --- | --- |
| O=C([O-])C1COCO1 | O | 14.622 |
| O=C(O)[C-]1COCO1 | C | 15.785 |

**CC(=O)OCC=CF**

| ion formed | atom | deprotonation enthalpy (eV) |
| --- | --- | --- |
| [CH2-]C(=O)OCC=CF | C | 15.961 |

**O=CC(=O)S**

| ion formed | atom | deprotonation enthalpy (eV) |
| --- | --- | --- |
| O=CC(=O)[S-] | S | 14.113 |

**ON=CN1CCCC1**

| ion formed | atom | deprotonation enthalpy (eV) |
| --- | --- | --- |
| [O-]N=CN1CCCC1 | O | 15.990 |

**NCc1csc(CN)n1**

| ion formed | atom | deprotonation enthalpy (eV) |
| --- | --- | --- |
| [NH-]Cc1nc(CN)cs1 | N | 16.723 |
| [NH-]Cc1csc(CN)n1 | N | 16.795 |

**CSC(C)(C)CC(=O)O**

| ion formed | atom | deprotonation enthalpy (eV) |
| --- | --- | --- |
| CSC(C)(C)CC(=O)[O-] | O | 14.758 |
| CSC(C)(C)[CH-]C(=O)O | C | 15.695 |

**CC(O)C(C)O**

| ion formed | atom | deprotonation enthalpy (eV) |
| --- | --- | --- |
| CC([O-])C(C)O | O | 15.713 |